## Bond strengths (computed, isolated molecules, 298.15 K, machine-learned potential, ±2 kJ/mol)

### COCCC([SiH3])Br

bond: radicals formed | bond dissociation enthalpy (kJ/mol)
- C-Br: COCC[CH][SiH3] + [Br] | 281.6
- C-Si: COCC[CH]Br + [SiH3] | 352.4
- C-O: [CH3] + [O]CCC([SiH3])Br | 353.2
- C-C: [CH2]OC + [CH2]C([SiH3])Br | 355.4
- C-C: [CH2]COC + [SiH3][CH]Br | 363.6
- C-O: C[O] + [CH2]CC([SiH3])Br | 366.4
- Si-H: COCCC([SiH2])Br + [H] | 385.6
- C-H: COCC[C]([SiH3])Br + [H] | 392.9
- C-H: CO[CH]CC([SiH3])Br + [H] | 400.1
- C-H: COC[CH]C([SiH3])Br + [H] | 404.8
- C-H: [CH2]OCCC([SiH3])Br + [H] | 405.4

### COc1ccc(C(Br)CCC(C)=O)cc1

- C-Br: COc1ccc([CH]CCC(C)=O)cc1 + [Br] | 253.4
- C-O: [CH3] + CC(=O)CCC(Br)c1ccc([O])cc1 | 270.8
- C-C: COc1ccc([CH]Br)cc1 + [CH2]CC(C)=O | 332.6
- C-C: [CH2]C(Br)c1ccc(OC)cc1 + [CH2]C(C)=O | 349.5
- C-C: [CH2]CC(Br)c1ccc(OC)cc1 + C[C]=O | 355.8
- C-C: COc1ccc(C(Br)CC[C]=O)cc1 + [CH3] | 357.3
- C-H: COc1ccc([C](Br)CCC(C)=O)cc1 + [H] | 369.4
- C-H: COc1ccc(C(Br)C[CH]C(C)=O)cc1 + [H] | 388.1
- C-H: [CH2]C(=O)CCC(Br)c1ccc(OC)cc1 + [H] | 403.8
- C-H: [CH2]Oc1ccc(C(Br)CCC(C)=O)cc1 + [H] | 408.8
- C-H: COc1ccc(C(Br)[CH]CC(C)=O)cc1 + [H] | 408.9
- C-O: C[O] + CC(=O)CCC(Br)c1cc[c]cc1 | 427.7
- C-C: COc1cc[c]cc1 + CC(=O)CC[CH]Br | 432.4
- C-H: COc1c[c]c(C(Br)CCC(C)=O)cc1 + [H] | 471.0
- C-H: COc1[c]cc(C(Br)CCC(C)=O)cc1 + [H] | 471.7

### COc1ccc(C(Br)CCC=O)cc1

- C-Br: COc1ccc([CH]CCC=O)cc1 + [Br] | 252.1
- C-O: [CH3] + [O]c1ccc(C(Br)CCC=O)cc1 | 271.4
- C-C: COc1ccc([CH]Br)cc1 + [CH2]CC=O | 330.2
- C-C: [CH2]C(Br)c1ccc(OC)cc1 + [CH2]C=O | 342.4
- C-C: [CH2]CC(Br)c1ccc(OC)cc1 + [CH]=O | 354.1
- C-H: COc1ccc([C](Br)CCC=O)cc1 + [H] | 369.8
- C-H: COc1ccc(C(Br)CC[C]=O)cc1 + [H] | 375.6
- C-H: COc1ccc(C(Br)C[CH]C=O)cc1 + [H] | 384.2
- C-H: COc1ccc(C(Br)[CH]CC=O)cc1 + [H] | 408.4
- C-H: [CH2]Oc1ccc(C(Br)CCC=O)cc1 + [H] | 409.5
- C-O: C[O] + O=CCCC(Br)c1cc[c]cc1 | 427.8
- C-C: COc1cc[c]cc1 + O=CCC[CH]Br | 432.0
- C-H: COc1c[c]c(C(Br)CCC=O)cc1 + [H] | 470.6
- C-H: COc1[c]cc(C(Br)CCC=O)cc1 + [H] | 471.9